Computed enthalpies of isomers (gas phase, 298.15 K)

**C4H6BN3O4 (±0.5 kcal/mol)**

isomer: ΔH relative to the lowest isomer listed (kcal/mol)
COC(=O)OB(O)n1cnnc1: 23.0
NC(=O)c1[nH]c(O)nc1B(O)O: 0.0
COc1nc(B(O)O)nn1C=O: 46.4
O=C(OCB(O)O)c1cnn[nH]1: 52.7

**C8H14O (±0.4 kcal/mol)**

COC/C=C/CC1CC1: 39.3
C=CCCCC[C@@H]1CO1: 33.9
CC(C)C/C=C/CC=O: 8.2
C=CCCCCCC=O: 11.5
C#CCCCCCCO: 35.2
C=CCCCCC(C)=O: 4.2
C=C(C)CCCC(C)=O: 0.0
C#CCCCCCOC: 43.9
OCC/C=C/CC1CC1: 27.7
C=C(C)CCC[C@@H]1CO1: 30.3
O=CCCCCC1CC1: 17.4
CC(=O)CCCC1CC1: 10.0

**C9H8N2O2S (±0.2 kcal/mol)**

O=[N+]([O-])c1ccc(/C=C\C=N/S)cc1: 4.0
O=[N+]([O-])c1ccc(/C=C\C=N\S)cc1: 3.0
O=[N+]([O-])c1ccc(/C=C/C=N/S)cc1: 0.0
O=[N+]([O-])c1ccc(/C=C/C=N\S)cc1: 1.3

**C17H18N2O3S (±0.3 kcal/mol)**

O=S(=O)(c1ccccc1/C=N\O)[C@@H]1CCCc2cnccc2C1: 0.0
O=S(=O)(c1ccccc1/C=N/O)[C@@H]1CCCc2cnccc2C1: 1.5

**C8H15F (±0.19 kcal/mol)**

CC(C)[C@@H]1CCC[C@@H]1F: 0.0
CC(C)[C@@H]1CCC[C@H]1F: 0.1

**C9H10N6O (±0.3 kcal/mol)**

Nc1cnnn1C(/C=N/O)=C/n1cccc1: 4.8
Nc1cnnn1C(=C\n1cccc1)/C=N/O: 0.0
Nc1cnnn1C(/C=N\O)=C/n1cccc1: 3.8
Nc1cnnn1C(/C=N\O)=C\n1cccc1: 0.7

**C9H11F3O2 (±0.6 kcal/mol)**

CC(=O)C/C(=C\OC(F)(F)F)C1CC1: 38.2
CC(=O)[C@@H]1CCC(=O)[C@@H](C(F)(F)F)C1: 0.0
C=CC/C=C/[C@@H](OC=C)OC(F)(F)F: 54.8

**C7H12O3S (±0.5 kcal/mol)**

CS[C@@H]1CCC[C@H](C(=O)O)O1: 0.0
CC(=O)CCSCOC(C)=O: 2.4